Isomers, computed (gas phase, 298.15 K, ±0.012 eV)

**C5H5NO4**

isomer,enthalpy above the lowest of these (eV)
N#C[C@@H](O)C(=O)CC(=O)O,0.000
O=C/C=C/C(=O)C[N+](=O)[O-],3.672
O=CCC(=O)/C=C/[N+](=O)[O-],3.738
O=C(O)CC=C=C[N+](=O)[O-],3.748
COC(=O)C=C=C[N+](=O)[O-],4.274

**C14H25N7O**

isomer,enthalpy above the lowest of these (eV)
C[C@@H](C1CCCCC1)[C@]1(NC(=O)Nc2nnn[nH]2)CCNC1,0.000
C[C@@H](C1CCCCC1)[C@@]1(NC(=O)Nc2nnn[nH]2)CCNC1,0.042

**C11H15OPS**

isomer,enthalpy above the lowest of these (eV)
C=CO[C@@H](/C=C/c1cccs1)P(C)C,0.000
C=CO[C@@H](/C=C\c1cccs1)P(C)C,0.063

**C11H12N2O2**

isomer,enthalpy above the lowest of these (eV)
CC(=O)N/C=C\c1cccc(C(N)=O)c1,0.000
CC(=O)N/C=C/c1cccc(C(N)=O)c1,0.027